**Geometry and vibrations, computed (gas phase, Å, at the energy minimum)**

NS(=O)(=O)[C@@]12CCCC[C@@H]1[C@H](C(=O)OC(=O)O)C[C@@H](O)C2, C12H19NO7S

Frequencies (harmonic, cm-1): 29, 39, 47, 65, 91, 94, 127, 148, 164, 186, 196, 206, 234, 246, 264, 275, 296, 298, 344, 359, 386, 411, 423, 440, 453, 467, 496, 506, 522, 560, 564, 580, 586, 612, 635, 659, 710, 735, 749, 789, 809, 828, 858, 866, 881, 896, 911, 927, 944, 958, 990, 1007, 1026, 1029, 1058, 1085, 1092, 1107, 1114, 1126, 1137, 1156, 1172, 1181, 1187, 1211, 1220, 1247, 1276, 1302, 1309, 1318, 1324, 1341, 1353, 1363, 1372, 1377, 1384, 1387, 1396, 1401, 1406, 1407, 1423, 1462, 1473, 1490, 1492, 1495, 1501, 1511, 1594, 1816, 1886, 3024, 3036, 3036, 3045, 3046, 3052, 3059, 3071, 3083, 3085, 3086, 3091, 3099, 3106, 3115, 3535, 3647, 3747, 3803
Zero-point energy: 205.3 kcal/mol
Entropy at 298.15 K (vibrations below 60 cm^-1 counted as 60): 599.4 J/(mol K)
Rotational constants (GHz): 0.422, 0.215, 0.208

40
NS(=O)(=O)[C@@]12CCCC[C@@H]1[C@H](C(=O)OC(=O)O)C[C@@H](O)C2 C12H19NO7S
H -0.27 3.00 -2.07
O -2.55 -0.60 -1.37
H 1.80 1.19 0.44
C -0.98 2.01 -0.33
H -1.95 1.67 2.09
H 0.97 -0.57 2.78
N -2.53 -1.56 0.89
H -2.58 -2.37 0.29
C 1.25 0.39 2.34
H -0.03 1.53 3.67
O 2.70 -0.86 -2.16
S -2.57 -0.18 0.01
C -1.15 0.94 1.95
C 0.15 1.40 2.60
H -0.04 -1.24 0.47
O 3.37 -2.86 -0.23
H 0.45 2.38 2.21
C 0.46 -0.30 -1.42
C -0.56 1.98 -1.81
C 2.43 -3.24 -0.86
C -1.02 0.67 0.43
H 0.81 0.98 -3.11
O 1.39 -2.48 -1.27
C 0.65 1.08 -2.04
H -1.45 0.02 2.45
H -2.02 0.84 -2.44
H -1.94 2.52 -0.24
H -0.24 2.62 0.20
H -3.25 -1.56 1.60
C 1.46 0.23 0.84
H 2.18 0.70 2.81
H -0.38 -0.81 -1.89
H 2.25 -0.49 0.65
C 1.66 -1.16 -1.67
O -1.62 1.68 -2.69
H 2.91 -5.03 -0.87
C 0.19 -0.23 0.11
H 1.54 1.55 -1.63
O -3.65 0.64 0.49
O 2.18 -4.50 -1.23

F[C@@H]1CNSC1, C3H6FNS

Frequencies (harmonic, cm-1): 104, 252, 382, 428, 552, 662, 719, 776, 854, 888, 921, 992, 1009, 1038, 1110, 1163, 1232, 1252, 1313, 1350, 1372, 1424, 1472, 1481, 3062, 3081, 3100, 3128, 3145, 3492
Zero-point energy: 59.7 kcal/mol
Entropy at 298.15 K (vibrations below 60 cm^-1 counted as 60): 318.7 J/(mol K)
Rotational constants (GHz): 4.970, 2.647, 2.150

12
F[C@@H]1CNSC1 C3H6FNS
H -0.51 -0.53 -1.70
S -0.42 -0.02 1.86
H -0.88 1.56 -0.42
H -0.15 -2.08 0.54
F 1.31 -0.85 -0.91
H -1.70 -1.27 0.23
C 0.01 -0.37 -0.75
C -0.64 -1.12 0.41
C 0.11 1.09 -0.36
H 1.52 0.82 1.07
N 0.55 1.13 1.03
H 0.81 1.63 -1.00

CO/C(C)=N\CC(C)C, C7H15NO

Frequencies (harmonic, cm-1): 23, 57, 78, 113, 156, 221, 235, 236, 260, 284, 318, 342, 410, 422, 518, 595, 609, 806, 853, 902, 931, 962, 986, 1002, 1059, 1102, 1127, 1156, 1176, 1179, 1200, 1212, 1276, 1294, 1326, 1374, 1400, 1406, 1415, 1419, 1475, 1480, 1489, 1490, 1496, 1498, 1509, 1515, 1519, 1520, 1743, 2993, 3022, 3024, 3028, 3041, 3042, 3052, 3092, 3098, 3108, 3112, 3121, 3124, 3158, 3177
Zero-point energy: 134.9 kcal/mol
Entropy at 298.15 K (vibrations below 60 cm^-1 counted as 60): 439.9 J/(mol K)
Rotational constants (GHz): 3.355, 0.738, 0.647

24
CO/C(C)=N\CC(C)C C7H15NO
H -1.50 0.45 -0.24
H 1.93 0.02 -3.42
H 0.84 -0.81 2.42
C 2.35 1.44 -1.11
H 3.08 0.80 -1.60
C -0.17 -1.21 2.49
H -0.44 -1.31 3.54
H -1.15 0.67 2.22
H -2.61 -1.87 1.33
C 1.04 0.73 -0.93
H 2.23 2.34 -1.72
C -0.74 -0.13 0.30
H -0.69 -1.11 -0.20
H -0.17 -2.21 2.05
O 0.38 0.28 -2.04
H -2.89 -1.01 2.85
H 2.71 1.71 -0.13
H -3.28 -0.24 1.31
H 0.27 0.06 -4.03
C -2.57 -0.89 1.81
C 0.95 0.50 -3.32
N 0.55 0.55 0.22
H 1.05 1.57 -3.54
C -1.16 -0.32 1.75